Computed conformers (gas phase, atoms numbered as in the SMILES, hydrogens last, machine-learned potential, ±0.1 kcal/mol):

**CSc1cc2ccc(C#N)cc2o1**

conformer: shape; relative energy (kcal/mol)
1: C1-S2-C3-C4 133°; 0.00
2: C1-S2-C3-C4 180°; 0.75

**C=CC/C=C\[C@H]1C[C@H]1C=C**

conformer: shape | relative energy (kcal/mol)
1: C1-C2-C3-C4 118°; C2-C3-C4-C5 121°; C4-C5-C6-C7 -153°; C7-C8-C9-C10 -149° | 0.00
2: C1-C2-C3-C4 9°; C2-C3-C4-C5 -104°; C4-C5-C6-C7 -151°; C7-C8-C9-C10 -148° | 0.23
3: C1-C2-C3-C4 117°; C2-C3-C4-C5 105°; C4-C5-C6-C7 142°; C7-C8-C9-C10 -22° | 0.33
4: C1-C2-C3-C4 -118°; C2-C3-C4-C5 -114°; C4-C5-C6-C7 -147°; C7-C8-C9-C10 -149° | 0.36
5: C1-C2-C3-C4 121°; C2-C3-C4-C5 -89°; C4-C5-C6-C7 -153°; C7-C8-C9-C10 -149° | 0.51

**C=CO[C@H](/C=C\C=O)[N+](=O)[O-]**

1: C1-C2-O3-C4 -5°; C2-O3-C4-C5 -170°; O3-C4-C5-C6 151°; C5-C6-C7-O8 -179°; O3-C4-N9-O10 29° | 0.00
2: C1-C2-O3-C4 -4°; C2-O3-C4-C5 -169°; O3-C4-C5-C6 -37°; C5-C6-C7-O8 175°; O3-C4-N9-O10 -151° | 1.06
3: C1-C2-O3-C4 -165°; C2-O3-C4-C5 -160°; O3-C4-C5-C6 165°; C5-C6-C7-O8 8°; O3-C4-N9-O10 103° | 1.77
4: C1-C2-O3-C4 -170°; C2-O3-C4-C5 -170°; O3-C4-C5-C6 153°; C5-C6-C7-O8 -179°; O3-C4-N9-O10 18° | 1.80
5: C1-C2-O3-C4 2°; C2-O3-C4-C5 -87°; O3-C4-C5-C6 138°; C5-C6-C7-O8 -18°; O3-C4-N9-O10 15° | 3.30

**O=C(O)c1c(OC/C=N\O)cccc1[N+](=O)[O-]**

1: O1-C2-O3-H18 -3°; O1-C2-C4-C5 -89°; C4-C5-O6-C7 178°; C5-O6-C7-C8 -177°; O6-C7-C8-N9 -180° | 0.00
2: O1-C2-O3-H18 3°; O1-C2-C4-C5 90°; C4-C5-O6-C7 177°; C5-O6-C7-C8 -72°; O6-C7-C8-N9 136° | 0.21
3: O1-C2-O3-H18 4°; O1-C2-C4-C5 77°; C4-C5-O6-C7 -139°; C5-O6-C7-C8 64°; O6-C7-C8-N9 -161° | 1.05
4: O1-C2-O3-H18 -4°; O1-C2-C4-C5 -72°; C4-C5-O6-C7 99°; C5-O6-C7-C8 178°; O6-C7-C8-N9 -175° | 1.40

**C=C(C)c1cccc(P(C)C)c1**

1: C1-C2-C4-C5 -29°; C7-C8-P9-C10 -51° | 0.00
2: C1-C2-C4-C5 148°; C7-C8-P9-C10 -133° | 0.00
3: C1-C2-C4-C5 -24°; C7-C8-P9-C10 5° | 0.11

**C#CN(C(=O)C1CCCCCC1)c1cnsn1**

1: C2-N3-C4-O5 179°; N3-C4-C6-C7 -76°; C2-N3-C13-C14 172° | 0.00
2: C2-N3-C4-O5 -180°; N3-C4-C6-C7 -158°; C2-N3-C13-C14 -179° | 0.21
3: C2-N3-C4-O5 176°; N3-C4-C6-C7 -80°; C2-N3-C13-C14 179° | 0.25
4: C2-N3-C4-O5 177°; N3-C4-C6-C7 73°; C2-N3-C13-C14 170° | 2.69
5: C2-N3-C4-O5 178°; N3-C4-C6-C7 -80°; C2-N3-C13-C14 178° | 3.11